Bond dissociation enthalpy by substituent (calculated, isolated molecules, 298.15 K, from a machine-learned potential, ±0.4 kcal/mol)

| substituent | molecule | product | bond dissociation enthalpy (kcal/mol) |
| --- | --- | --- | --- |
| dihydroxyboryl | CC(=O)CB(O)O | CC(=O)[CH]B(O)O + [H] | 92.1 |
| chloromethyl | CC(=O)CCCl | CC(=O)[CH]CCl + [H] | 93.2 |
| H | acetone (CC(C)=O) | [CH2]C(C)=O + [H] | 96.4 |
| cyano | CC(=O)CC#N | CC(=O)[CH]C#N + [H] | 89.2 |
| 4-methylphenyl | CC(=O)Cc1ccc(C)cc1 | CC(=O)[CH]c1ccc(C)cc1 + [H] | 83.4 |
| carboxy | CC(=O)CC(=O)O | CC(=O)[CH]C(=O)O + [H] | 91.2 |
| methoxy | COCC(C)=O | CO[CH]C(C)=O + [H] | 84.2 |
| formyl | CC(=O)CC=O | CC(=O)[CH]C=O + [H] | 89.5 |
| 2-furyl | 2-(2-oxopropyl)furan (CC(=O)Cc1ccco1) | CC(=O)[CH]c1ccco1 + [H] | 78.9 |
| methoxycarbonyl | COC(=O)CC(C)=O | COC(=O)[CH]C(C)=O + [H] | 92.1 |
| hydroxy | CC(=O)CO | CC(=O)[CH]O + [H] | 80.9 |
| acetamido | CC(=O)CNC(C)=O | CC(=O)[CH]NC(C)=O + [H] | 81.3 |